## Calculated conformers (isolated molecules, atoms numbered as in the SMILES, hydrogens last, from a machine-learned potential, ±0.1 kcal/mol)

### COc1cccc(/C=C/CCc2ccccc2)c1

conformer,shape,energy above the lowest (kcal/mol)
1,C1-O2-C3-C4 -179°; C6-C7-C8-C9 -27°; C8-C9-C10-C11 95°; C9-C10-C11-C12 -66°; C10-C11-C12-C13 93°,0.00
2,C1-O2-C3-C4 -179°; C6-C7-C8-C9 156°; C8-C9-C10-C11 96°; C9-C10-C11-C12 -67°; C10-C11-C12-C13 93°,0.06
3,C1-O2-C3-C4 0°; C6-C7-C8-C9 -162°; C8-C9-C10-C11 118°; C9-C10-C11-C12 63°; C10-C11-C12-C13 80°,0.18
4,C1-O2-C3-C4 -179°; C6-C7-C8-C9 -164°; C8-C9-C10-C11 120°; C9-C10-C11-C12 -179°; C10-C11-C12-C13 88°,0.32
5,C1-O2-C3-C4 0°; C6-C7-C8-C9 13°; C8-C9-C10-C11 121°; C9-C10-C11-C12 179°; C10-C11-C12-C13 98°,0.40

### COc1cccc(/C=C\CCc2ccccc2)c1

conformer,shape,energy above the lowest (kcal/mol)
1,C1-O2-C3-C4 176°; C6-C7-C8-C9 54°; C8-C9-C10-C11 98°; C9-C10-C11-C12 -68°; C10-C11-C12-C13 107°,0.00
2,C1-O2-C3-C4 -1°; C6-C7-C8-C9 53°; C8-C9-C10-C11 97°; C9-C10-C11-C12 -68°; C10-C11-C12-C13 104°,0.67
3,C1-O2-C3-C4 179°; C6-C7-C8-C9 -127°; C8-C9-C10-C11 100°; C9-C10-C11-C12 -67°; C10-C11-C12-C13 105°,1.13

### COc1cccc(/C=C/CO)c1

conformer,shape,energy above the lowest (kcal/mol)
1,C1-O2-C3-C4 179°; C6-C7-C8-C9 -176°; C8-C9-C10-O11 120°; C9-C10-O11-H23 -55°,0.00
2,C1-O2-C3-C4 0°; C6-C7-C8-C9 0°; C8-C9-C10-O11 120°; C9-C10-O11-H23 -54°,0.14

### COc1cccc(/C=C\CO)c1

conformer,shape,energy above the lowest (kcal/mol)
1,C1-O2-C3-C4 -180°; C6-C7-C8-C9 148°; C8-C9-C10-O11 88°; C9-C10-O11-H23 50°,0.00
2,C1-O2-C3-C4 179°; C6-C7-C8-C9 38°; C8-C9-C10-O11 138°; C9-C10-O11-H23 -62°,0.65
3,C1-O2-C3-C4 0°; C6-C7-C8-C9 38°; C8-C9-C10-O11 138°; C9-C10-O11-H23 -60°,0.72
4,C1-O2-C3-C4 -180°; C6-C7-C8-C9 -36°; C8-C9-C10-O11 90°; C9-C10-O11-H23 51°,1.05